Vibrations of CC(=O)N/C=C/C1(O)CC1, C7H11NO2, calculated (gas phase, harmonic):

Frequencies (harmonic, cm-1): 11, 44, 71, 94, 126, 236, 261, 280, 336, 375, 409, 458, 473, 516, 539, 625, 647, 745, 782, 847, 926, 943, 947, 980, 994, 1009, 1039, 1047, 1058, 1080, 1192, 1197, 1236, 1274, 1299, 1310, 1326, 1389, 1407, 1456, 1479, 1495, 1510, 1540, 1726, 1768, 3058, 3140, 3141, 3151, 3154, 3155, 3223, 3243, 3254, 3647, 3815
Zero-point energy: 457.5 kJ/mol
Entropy at 298.15 K (vibrations below 60 cm^-1 counted as 60): 436.1 J/(mol K)
Rotational constants (GHz): 3.598, 0.526, 0.499